# Star of single atoms of S, S21, calculated

Start (Å):
S 0.04 6.25 -0.02
S -0.57 4.59 0.15
S -1.20 2.98 0.14
S -1.70 1.22 0.10
S -2.36 -0.64 0.02
S -2.90 -2.41 0.07
S -3.39 -4.07 -0.05
S -1.71 -3.58 -0.05
S -0.19 -2.57 0.01
S 1.35 -1.48 0.02
S 2.78 -0.29 -0.06
S 4.37 0.64 -0.06
S 5.77 1.77 -0.02
S 2.69 1.98 -0.02
S 0.98 1.97 -0.09
S -2.84 1.84 -0.01
S -4.58 2.04 -0.04
S -4.29 0.65 0.00
S 1.85 -3.60 0.06
S 3.10 -4.73 -0.03
S 2.85 -2.22 0.00

Relaxed: S6, S5, S4 and 2 S3
Energy released: 78.0 eV, ±2%

Heated to 2200 K, 1.5 ps at each temperature: S6, S4, 3 S3 and S2